**Calculated conformers (isolated molecules, atoms numbered as in the SMILES, hydrogens last, from a machine-learned potential, ±0.1 kcal/mol)**

COc1ccc(C[P@@H]C(F)(F)F)cc1

conformer,shape,relative energy (kcal/mol)
1,C1-O2-C3-C4 0°; C5-C6-C7-P8 97°; C6-C7-P8-C9 -164°; C7-P8-C9-F10 171°,0.00
2,C1-O2-C3-C4 1°; C5-C6-C7-P8 -84°; C6-C7-P8-C9 -166°; C7-P8-C9-F10 50°,0.01
3,C1-O2-C3-C4 -180°; C5-C6-C7-P8 78°; C6-C7-P8-C9 77°; C7-P8-C9-F10 159°,0.40

NC(=O)C/C=C/Cc1ccccc1

conformer,shape,relative energy (kcal/mol)
1,H14-N1-C2-O3 4°; N1-C2-C4-C5 -31°; C2-C4-C5-C6 105°; C5-C6-C7-C8 109°; C6-C7-C8-C9 -74°,0.00
2,H14-N1-C2-O3 176°; N1-C2-C4-C5 -33°; C2-C4-C5-C6 107°; C5-C6-C7-C8 112°; C6-C7-C8-C9 107°,0.03
3,H14-N1-C2-O3 3°; N1-C2-C4-C5 27°; C2-C4-C5-C6 -112°; C5-C6-C7-C8 -2°; C6-C7-C8-C9 -91°,0.48
4,H14-N1-C2-O3 -173°; N1-C2-C4-C5 -132°; C2-C4-C5-C6 124°; C5-C6-C7-C8 116°; C6-C7-C8-C9 120°,1.36